# Reaction enthalpies from bond strengths (calculated, gas phase, 298.15 K, bond dissociation enthalpies in kcal/mol, ±0.5 kcal/mol)

CC#CC(C)N=[N+]=[N-] + Br → CBr + CC#CCN=[N+]=[N-]; broken C-C in CC#CC(C)N=[N+]=[N-] 72.0, Br-H in Br 87.2; formed C-Br in CBr 70.2, C-H in CC#CCN=[N+]=[N-] 80.8; ΔH 159.2 - 151.0 = 8.2 kcal/mol